## Bond lengths and angles, computed (gas phase, atoms numbered as in the SMILES, hydrogens last)

### NCc1ccc(C(=O)O)c(CCO)c1

{"bond": "N1-C2", "length_angstrom": 1.464}
{"bond": "C2-C3", "length_angstrom": 1.508}
{"bond": "C3:C4", "length_angstrom": 1.393}
{"bond": "C4:C5", "length_angstrom": 1.386}
{"bond": "C5:C6", "length_angstrom": 1.399}
{"bond": "C6-C7", "length_angstrom": 1.484}
{"bond": "C7=O8", "length_angstrom": 1.207}
{"bond": "C7-O9", "length_angstrom": 1.352}
{"bond": "C6:C10", "length_angstrom": 1.409}
{"bond": "C10-C11", "length_angstrom": 1.505}
{"bond": "C11-C12", "length_angstrom": 1.527}
{"bond": "C12-O13", "length_angstrom": 1.421}
{"bond": "C10:C14", "length_angstrom": 1.396}
{"bond": "C14:C3", "length_angstrom": 1.393}

{"angle": "N1-C2-C3", "value_degrees": 114.5}
{"angle": "C2-C3-C4", "value_degrees": 121.0}
{"angle": "C2-C3-C14", "value_degrees": 120.5}
{"angle": "C4-C3-C14", "value_degrees": 118.5}
{"angle": "C3-C4-C5", "value_degrees": 120.2}
{"angle": "C4-C5-C6", "value_degrees": 121.0}
{"angle": "C5-C6-C7", "value_degrees": 118.6}
{"angle": "C5-C6-C10", "value_degrees": 119.9}
{"angle": "C7-C6-C10", "value_degrees": 121.6}
{"angle": "C6-C7-O8", "value_degrees": 126.3}
{"angle": "C6-C7-O9", "value_degrees": 112.6}
{"angle": "O8-C7-O9", "value_degrees": 121.1}
{"angle": "C6-C10-C11", "value_degrees": 124.6}
{"angle": "C6-C10-C14", "value_degrees": 117.6}

### FC(F)(F)c1ccc(C/N=C/c2ccco2)cc1

{"bond": "F1-C2", "length_angstrom": 1.338}
{"bond": "C2-F3", "length_angstrom": 1.342}
{"bond": "C2-F4", "length_angstrom": 1.338}
{"bond": "C2-C5", "length_angstrom": 1.498}
{"bond": "C5:C6", "length_angstrom": 1.392}
{"bond": "C6:C7", "length_angstrom": 1.386}
{"bond": "C7:C8", "length_angstrom": 1.395}
{"bond": "C8-C9", "length_angstrom": 1.510}
{"bond": "C9-N10", "length_angstrom": 1.446}
{"bond": "N10=C11", "length_angstrom": 1.273}
{"bond": "C11-C12", "length_angstrom": 1.448}
{"bond": "C12:C13", "length_angstrom": 1.362}
{"bond": "C13:C14", "length_angstrom": 1.425}
{"bond": "C14:C15", "length_angstrom": 1.358}
{"bond": "C15:O16", "length_angstrom": 1.355}
{"bond": "C8:C17", "length_angstrom": 1.391}
{"bond": "C17:C18", "length_angstrom": 1.390}
{"bond": "C18:C5", "length_angstrom": 1.389}
{"bond": "O16:C12", "length_angstrom": 1.365}

{"angle": "F1-C2-F3", "value_degrees": 106.7}
{"angle": "F1-C2-F4", "value_degrees": 107.3}
{"angle": "F1-C2-C5", "value_degrees": 112.1}
{"angle": "F3-C2-F4", "value_degrees": 106.7}
{"angle": "F3-C2-C5", "value_degrees": 111.7}
{"angle": "F4-C2-C5", "value_degrees": 112.0}
{"angle": "C2-C5-C6", "value_degrees": 120.0}
{"angle": "C2-C5-C18", "value_degrees": 119.7}
{"angle": "C6-C5-C18", "value_degrees": 120.2}
{"angle": "C5-C6-C7", "value_degrees": 119.5}
{"angle": "C6-C7-C8", "value_degrees": 120.8}
{"angle": "C7-C8-C9", "value_degrees": 119.1}
{"angle": "C7-C8-C17", "value_degrees": 119.1}
{"angle": "C9-C8-C17", "value_degrees": 121.8}

### FC(F)(F)c1ccc(C/N=C\c2ccco2)cc1

{"bond": "F1-C2", "length_angstrom": 1.343}
{"bond": "C2-F3", "length_angstrom": 1.340}
{"bond": "C2-F4", "length_angstrom": 1.336}
{"bond": "C2-C5", "length_angstrom": 1.498}
{"bond": "C5:C6", "length_angstrom": 1.393}
{"bond": "C6:C7", "length_angstrom": 1.385}
{"bond": "C7:C8", "length_angstrom": 1.396}
{"bond": "C8-C9", "length_angstrom": 1.510}
{"bond": "C9-N10", "length_angstrom": 1.446}
{"bond": "N10=C11", "length_angstrom": 1.276}
{"bond": "C11-C12", "length_angstrom": 1.453}
{"bond": "C12:C13", "length_angstrom": 1.370}
{"bond": "C13:C14", "length_angstrom": 1.425}
{"bond": "C14:C15", "length_angstrom": 1.357}
{"bond": "C15:O16", "length_angstrom": 1.350}
{"bond": "C8:C17", "length_angstrom": 1.390}
{"bond": "C17:C18", "length_angstrom": 1.392}
{"bond": "C18:C5", "length_angstrom": 1.387}
{"bond": "O16:C12", "length_angstrom": 1.370}

{"angle": "F1-C2-F3", "value_degrees": 106.4}
{"angle": "F1-C2-F4", "value_degrees": 106.9}
{"angle": "F1-C2-C5", "value_degrees": 111.8}
{"angle": "F3-C2-F4", "value_degrees": 107.3}
{"angle": "F3-C2-C5", "value_degrees": 111.7}
{"angle": "F4-C2-C5", "value_degrees": 112.4}
{"angle": "C2-C5-C6", "value_degrees": 119.0}
{"angle": "C2-C5-C18", "value_degrees": 120.8}
{"angle": "C6-C5-C18", "value_degrees": 120.2}
{"angle": "C5-C6-C7", "value_degrees": 119.5}
{"angle": "C6-C7-C8", "value_degrees": 120.8}
{"angle": "C7-C8-C9", "value_degrees": 118.8}
{"angle": "C7-C8-C17", "value_degrees": 119.1}
{"angle": "C9-C8-C17", "value_degrees": 122.0}

### O/N=C/[C@H]1CCC[C@H]2CCOC[C@H]21

{"bond": "O1-N2", "length_angstrom": 1.406}
{"bond": "N2=C3", "length_angstrom": 1.272}
{"bond": "C3-C4", "length_angstrom": 1.496}
{"bond": "C4-C5", "length_angstrom": 1.526}
{"bond": "C5-C6", "length_angstrom": 1.524}
{"bond": "C6-C7", "length_angstrom": 1.524}
{"bond": "C7-C8", "length_angstrom": 1.529}
{"bond": "C8-C9", "length_angstrom": 1.530}
{"bond": "C9-C10", "length_angstrom": 1.520}
{"bond": "C10-O11", "length_angstrom": 1.416}
{"bond": "O11-C12", "length_angstrom": 1.417}
{"bond": "C12-C13", "length_angstrom": 1.526}
{"bond": "C13-C4", "length_angstrom": 1.540}
{"bond": "C13-C8", "length_angstrom": 1.536}

{"angle": "O1-N2-C3", "value_degrees": 110.4}
{"angle": "N2-C3-C4", "value_degrees": 121.2}
{"angle": "C3-C4-C5", "value_degrees": 113.8}
{"angle": "C3-C4-C13", "value_degrees": 110.2}
{"angle": "C5-C4-C13", "value_degrees": 112.6}
{"angle": "C4-C5-C6", "value_degrees": 110.3}
{"angle": "C5-C6-C7", "value_degrees": 111.1}
{"angle": "C6-C7-C8", "value_degrees": 111.5}
{"angle": "C7-C8-C9", "value_degrees": 112.4}
{"angle": "C7-C8-C13", "value_degrees": 111.9}
{"angle": "C9-C8-C13", "value_degrees": 109.2}
{"angle": "C8-C9-C10", "value_degrees": 111.5}
{"angle": "C9-C10-O11", "value_degrees": 111.2}
{"angle": "C10-O11-C12", "value_degrees": 111.2}

### CC(=O)[C@H](C(=O)c1csnn1)[C@H]1CC[C@H]2CCC[C@H]2C1

{"bond": "C1-C2", "length_angstrom": 1.501}
{"bond": "C2=O3", "length_angstrom": 1.211}
{"bond": "C2-C4", "length_angstrom": 1.535}
{"bond": "C4-C5", "length_angstrom": 1.519}
{"bond": "C5=O6", "length_angstrom": 1.210}
{"bond": "C5-C7", "length_angstrom": 1.488}
{"bond": "C7:C8", "length_angstrom": 1.373}
{"bond": "C8:S9", "length_angstrom": 1.676}
{"bond": "S9:N10", "length_angstrom": 1.688}
{"bond": "N10:N11", "length_angstrom": 1.284}
{"bond": "C4-C12", "length_angstrom": 1.534}
{"bond": "C12-C13", "length_angstrom": 1.528}
{"bond": "C13-C14", "length_angstrom": 1.525}
{"bond": "C14-C15", "length_angstrom": 1.525}
{"bond": "C15-C16", "length_angstrom": 1.538}
{"bond": "C16-C17", "length_angstrom": 1.547}
{"bond": "C17-C18", "length_angstrom": 1.544}
{"bond": "C18-C19", "length_angstrom": 1.528}
{"bond": "C19-C20", "length_angstrom": 1.528}
{"bond": "N11:C7", "length_angstrom": 1.365}
{"bond": "C20-C12", "length_angstrom": 1.528}
{"bond": "C19-C15", "length_angstrom": 1.533}

{"angle": "C1-C2-O3", "value_degrees": 122.9}
{"angle": "C1-C2-C4", "value_degrees": 117.3}
{"angle": "O3-C2-C4", "value_degrees": 119.8}
{"angle": "C2-C4-C5", "value_degrees": 107.1}
{"angle": "C2-C4-C12", "value_degrees": 111.3}
{"angle": "C5-C4-C12", "value_degrees": 111.5}
{"angle": "C4-C5-O6", "value_degrees": 123.8}
{"angle": "C4-C5-C7", "value_degrees": 116.6}
{"angle": "O6-C5-C7", "value_degrees": 119.6}
{"angle": "C5-C7-C8", "value_degrees": 125.1}
{"angle": "C5-C7-N11", "value_degrees": 121.2}
{"angle": "C8-C7-N11", "value_degrees": 113.7}
{"angle": "C7-C8-S9", "value_degrees": 107.8}
{"angle": "C8-S9-N10", "value_degrees": 93.3}